# Computed reaction enthalpies from bond strengths (gas phase, 298.15 K, bond dissociation enthalpies in kJ/mol, machine-learned potential, ±2 kJ/mol)

O=C(OCC(F)(F)F)C(O)Cl + C → COC(Cl)C(=O)OCC(F)(F)F + [H][H]: ΔH 106.1 kJ/mol
  broken: O-H in O=C(OCC(F)(F)F)C(O)Cl 466.3, C-H in C 438.0
  formed: O-C in COC(Cl)C(=O)OCC(F)(F)F 362.8, H-H in [H][H] 435.4